**Computed heats of reaction (gas phase, 298.15 K, from a machine-learned potential, ±3 kJ/mol)**

| reaction | type | reaction enthalpy (kJ/mol) | Gibbs energy of reaction (kJ/mol) | log10 K |
| --- | --- | --- | --- | --- |
| c1cnc2onnc2n1 + ClCl (chlorine) ⇌ Clc1cnc2nnoc2n1 + Cl (hydrogen chloride) | chlorination of the aromatic ring | -119.9 | -118.2 | 20.7 |
| c1cnc2onnc2n1 + ClCl (chlorine) ⇌ Clc1cnc2onnc2n1 + Cl (hydrogen chloride) | chlorination of the aromatic ring | -116.7 | -114.7 | 20.1 |